## Computed geometry and vibrations (isolated molecules, Å, at the energy minimum)

### OB(O)[C@@H]1CC[C@@H]2O[C@@H](C#Cc3cncc4ccccc34)C[C@H]2C1, C19H20BNO3

Harmonic vibrations (cm^-1): 2, 12, 23, 37, 56, 67, 81, 134, 148, 169, 200, 210, 248, 263, 292, 324, 344, 359, 363, 406, 425, 440, 460, 471, 483, 489, 499, 530, 532, 532, 577, 580, 587, 607, 635, 650, 666, 683, 697, 764, 787, 795, 808, 815, 830, 876, 878, 883, 908, 919, 948, 955, 964, 983, 984, 1001, 1005, 1009, 1014, 1034, 1035, 1064, 1085, 1091, 1106, 1117, 1128, 1141, 1148, 1157, 1179, 1183, 1192, 1220, 1239, 1246, 1268, 1275, 1278, 1296, 1311, 1324, 1327, 1337, 1344, 1347, 1364, 1368, 1389, 1399, 1410, 1414, 1422, 1426, 1435, 1439, 1487, 1496, 1502, 1504, 1513, 1540, 1610, 1621, 1667, 2289, 2943, 2995, 3010, 3018, 3024, 3033, 3053, 3060, 3065, 3095, 3097, 3124, 3150, 3179, 3187, 3193, 3199, 3208, 3849, 3887
Zero-point energy: 226.6 kcal/mol
Entropy at 298.15 K (vibrations below 60 cm^-1 counted as 60): 614.8 J/(mol K)
Rotational constants (GHz): 0.630, 0.084, 0.078

44
C19H20BNO3
H -1.93 -1.84 -7.11
C -1.86 -1.80 -2.53
N -3.93 -2.31 -3.66
C 1.81 1.92 2.08
C -0.13 2.58 3.58
C 1.38 -0.37 0.85
C -0.56 -1.50 -0.25
H 1.80 -0.90 -5.21
H 0.76 -1.15 -2.98
O 3.47 1.59 4.44
H 2.89 1.91 1.99
C -0.72 1.16 3.51
H 1.41 2.48 1.23
C -1.16 -1.64 -1.29
H 1.61 -0.02 2.95
C -0.01 -1.36 -6.30
B 2.20 2.03 4.64
C 1.39 2.61 3.40
C -1.19 -1.64 -3.77
H -3.72 -2.26 -1.60
C 0.18 -1.30 -3.89
H -0.34 0.54 4.33
H 3.88 1.30 5.26
O 1.71 1.98 5.91
H -0.42 3.06 4.52
C -0.28 0.56 2.20
H 0.47 -1.25 -7.27
H -3.91 -2.32 -5.71
H 1.70 3.66 3.34
H -1.81 1.19 3.59
H 1.27 0.22 -0.06
O -0.67 -0.79 2.03
C -3.32 -2.17 -4.81
H 2.32 -0.90 0.80
C 0.75 -1.16 -5.12
C -3.20 -2.13 -2.54
H 0.81 2.29 5.99
H 0.50 -2.31 1.36
C 1.23 0.52 2.08
C -1.95 -1.83 -4.95
H -0.68 1.17 1.38
C -1.33 -1.68 -6.21
H -0.60 3.18 2.79
C 0.18 -1.34 1.00

### COCC(C)(C)[C@@H]1CCCS1, C9H18OS

Harmonic vibrations (cm^-1): 40, 54, 78, 115, 163, 201, 206, 234, 253, 259, 299, 316, 328, 343, 420, 455, 484, 521, 581, 690, 705, 807, 869, 898, 927, 944, 954, 966, 997, 1000, 1025, 1038, 1057, 1071, 1135, 1162, 1175, 1186, 1198, 1231, 1242, 1257, 1278, 1295, 1307, 1313, 1331, 1358, 1380, 1398, 1413, 1426, 1481, 1487, 1489, 1494, 1497, 1500, 1506, 1511, 1513, 1519, 1528, 2964, 2994, 3004, 3032, 3035, 3045, 3047, 3050, 3057, 3073, 3094, 3101, 3107, 3108, 3122, 3123, 3124, 3139
Zero-point energy: 163.1 kcal/mol
Entropy at 298.15 K (vibrations below 60 cm^-1 counted as 60): 467.0 J/(mol K)
Rotational constants (GHz): 1.413, 0.667, 0.566

29
C9H18OS
H 0.89 3.92 -0.52
C -0.17 2.57 -1.85
H -2.36 0.22 0.06
H -1.12 3.04 -1.58
C 0.75 -3.47 -1.01
H 1.39 -0.91 1.86
H -1.01 -2.49 0.67
C 0.40 0.54 -0.19
H 0.22 -4.25 -0.45
S -0.35 0.76 -1.85
H 1.88 2.63 -1.21
H -0.13 -1.35 2.65
C 0.89 2.87 -0.81
H -1.83 0.95 1.57
H 1.38 1.97 1.12
H -2.35 -0.73 1.56
C -0.48 -1.78 0.01
H 1.77 -3.80 -1.18
H 0.11 2.90 -2.85
H -0.34 2.29 0.85
O 0.81 -2.27 -0.27
H 0.37 0.34 2.59
C -0.39 -0.43 0.71
H 0.25 -3.32 -1.97
C 0.36 -0.60 2.03
C 0.58 1.96 0.37
H 1.38 0.10 -0.35
C -1.82 0.04 0.98
H -1.06 -1.69 -0.91

### COc1ccc([C@@](O)(CC#N)OC)cc1, C11H13NO3

Harmonic vibrations (cm^-1): 34, 59, 69, 84, 99, 122, 166, 188, 206, 230, 267, 292, 321, 365, 378, 392, 423, 437, 450, 474, 510, 549, 586, 641, 650, 740, 756, 816, 831, 848, 886, 930, 966, 986, 997, 1033, 1067, 1081, 1111, 1133, 1179, 1183, 1188, 1194, 1213, 1221, 1228, 1264, 1291, 1312, 1334, 1347, 1421, 1448, 1461, 1477, 1480, 1499, 1507, 1518, 1523, 1556, 1631, 1665, 2296, 3024, 3040, 3087, 3093, 3114, 3144, 3159, 3160, 3184, 3209, 3213, 3227, 3774
Zero-point energy: 141.6 kcal/mol
Entropy at 298.15 K (vibrations below 60 cm^-1 counted as 60): 510.3 J/(mol K)
Rotational constants (GHz): 1.505, 0.292, 0.283

28
C11H13NO3
C 0.30 -0.11 0.18
H 2.80 -0.88 -1.87
H 1.18 -1.73 2.25
H -3.47 2.55 -1.85
H -0.46 -2.12 0.33
H 3.46 0.28 0.50
C -0.71 -1.08 0.15
C 3.17 -1.11 2.44
H -3.80 2.83 -0.12
O 2.57 0.53 0.21
H -2.79 -1.48 -0.18
C -2.34 0.60 -0.41
H -1.57 2.61 -0.59
C -4.00 2.18 -0.97
C 2.12 -1.65 -1.52
C -1.34 1.57 -0.38
N 4.29 -1.24 2.71
C 1.71 -0.53 0.54
O 2.10 -1.72 -0.10
O -3.64 0.84 -0.69
H 2.46 -2.62 -1.86
C -2.01 -0.73 -0.15
H 1.40 -0.01 2.60
H -5.07 2.17 -1.17
C 1.79 -0.86 2.04
H 0.74 1.96 -0.07
C -0.03 1.21 -0.09
H 1.12 -1.46 -1.92

### CCC[C@@H](C=O)B(O)O, C5H11BO3

Harmonic vibrations (cm^-1): 43, 75, 93, 120, 172, 224, 245, 281, 300, 384, 419, 450, 588, 655, 662, 708, 747, 801, 872, 885, 941, 1014, 1028, 1041, 1073, 1108, 1137, 1157, 1222, 1254, 1294, 1332, 1345, 1390, 1405, 1418, 1432, 1446, 1493, 1499, 1508, 1514, 1749, 2926, 2976, 3015, 3019, 3036, 3062, 3092, 3110, 3119, 3683, 3850
Zero-point energy: 104.9 kcal/mol
Entropy at 298.15 K (vibrations below 60 cm^-1 counted as 60): 418.9 J/(mol K)
Rotational constants (GHz): 2.024, 1.127, 0.832

20
C5H11BO3
H -3.07 0.95 0.49
H -1.28 -0.73 0.99
H -3.43 -0.60 -0.27
H 2.72 -1.55 0.48
H -1.01 -0.96 -0.73
O 2.08 -0.79 2.11
H -0.63 1.68 0.74
C -1.31 -0.23 0.02
C 1.12 0.48 0.29
C -2.73 0.23 -0.27
H 1.79 -0.96 -2.67
H -0.35 1.41 -0.97
O 2.57 -1.53 -0.47
C 1.26 0.01 1.71
B 1.72 -0.53 -0.79
C -0.32 0.93 0.00
H 1.76 1.36 0.24
O 1.36 -0.33 -2.09
H 0.55 0.45 2.43
H -2.79 0.72 -1.24

### CC(=O)[C@@H]1CCC[C@@H](N)O1, C7H13NO2

Harmonic vibrations (cm^-1): 62, 103, 115, 134, 229, 265, 308, 346, 360, 384, 433, 472, 513, 553, 583, 683, 758, 830, 845, 879, 908, 924, 956, 1008, 1024, 1039, 1073, 1094, 1128, 1171, 1200, 1203, 1248, 1280, 1300, 1343, 1362, 1366, 1384, 1388, 1394, 1401, 1453, 1468, 1475, 1481, 1487, 1508, 1672, 1771, 2993, 3030, 3031, 3045, 3052, 3053, 3095, 3104, 3116, 3123, 3165, 3509, 3595
Zero-point energy: 126.2 kcal/mol
Entropy at 298.15 K (vibrations below 60 cm^-1 counted as 60): 409.8 J/(mol K)
Rotational constants (GHz): 1.869, 1.198, 0.882

23
C7H13NO2
H 0.07 -0.54 3.02
H -1.70 1.49 1.35
H 1.20 1.84 -0.55
C -1.43 2.23 0.60
H -0.11 -2.76 0.20
C 0.05 -0.81 1.03
C 0.90 -0.00 -1.61
H -0.88 -1.21 -1.56
C 0.54 0.97 -0.50
H 1.98 -0.15 -1.59
N 0.32 -1.26 2.35
C 0.20 -1.34 -1.41
C -0.87 1.54 -0.62
H 1.51 -2.07 0.14
H 1.31 -1.45 2.46
H 0.54 -2.06 -2.15
H -1.02 -0.61 0.94
H 0.63 0.44 -2.57
O 0.76 0.42 0.79
C 0.45 -1.85 0.00
H -2.30 2.81 0.31
O -1.49 1.48 -1.66
H -0.67 2.87 1.05